**Computed proton affinities of C#Cn1c([N+](=O)[O-])cnc1C(C)(C)C(CO)SC (isolated molecules, 298.15 K, machine-learned potential, ±3 kJ/mol)**

ion formed: atom; proton affinity (kJ/mol)
C#Cn1c([N+](=O)[O-])c[nH+]c1C(C)(C)C(CO)SC: N; 929
C#Cn1c([N+](=O)[O-])cnc1C(C)(C)C(CO)[SH+]C: S; 875